Computed forces (eV/Å, ±0.009) and positions (Å), distorted molecules. Atoms in the order of the SMILES, hydrogens last

COCc1cccc(Cc2cccs2)c1:

Energy above the relaxed shape: 0.399 eV

29
forces, positions
C -1.412 0.609 0.410 0.038 2.815 -1.096
O 0.726 0.102 0.081 0.597 2.951 0.177
C -1.025 0.980 -0.271 -0.304 2.744 1.226
C -0.663 2.360 0.310 -0.751 1.293 1.358
C -1.434 1.097 0.878 -2.019 1.037 1.836
C -0.449 -0.022 -0.319 -2.425 -0.264 2.012
C 0.321 0.847 0.219 -1.607 -1.307 1.619
C -0.025 -1.720 -0.056 -0.339 -1.022 1.129
C 0.874 1.510 0.951 0.580 -2.168 0.721
C -0.299 0.009 -1.054 0.983 -2.064 -0.696
C -0.877 0.144 -1.167 2.227 -2.067 -1.249
C 1.099 -0.141 0.696 2.186 -1.959 -2.695
C -0.240 0.055 0.291 0.934 -1.879 -3.202
S 0.484 -0.083 0.131 -0.249 -1.910 -1.940
C 0.332 -0.259 0.029 0.072 0.279 1.006
H 0.436 -0.416 0.130 -0.820 3.516 -1.235
H 1.018 0.383 -0.764 0.774 3.047 -1.810
H -0.353 -0.699 -0.050 -0.297 1.815 -1.286
H 1.095 -1.030 0.487 -1.221 3.426 1.043
H -0.389 -0.331 -0.203 0.230 3.116 2.117
H 1.187 -0.902 -0.534 -2.743 1.856 2.138
H -0.279 -0.226 0.226 -3.421 -0.445 2.364
H -0.109 -1.038 -0.051 -1.959 -2.293 1.753
H -0.814 -0.375 -0.598 1.507 -2.087 1.357
H -0.235 -0.819 0.258 0.080 -3.088 0.911
H 0.581 -0.070 0.301 3.115 -2.131 -0.670
H -0.420 0.038 0.054 3.102 -1.955 -3.287
H -0.122 -0.025 0.079 0.659 -1.777 -4.239
H 0.987 0.018 -0.465 1.033 0.535 0.653

Bond to hydrogen, length, relaxed length, force on H away from its neighbour:
C1–H16 1.117 1.095 -0.612
C1–H17 1.051 1.085 1.316
C1–H18 1.072 1.093 0.772
C3–H19 1.157 1.098 -1.552
C3–H20 1.103 1.090 -0.464
C5–H21 1.134 1.083 -1.551
C6–H22 1.072 1.080 0.372
C7–H23 1.055 1.081 1.000
C9–H24 1.127 1.092 -1.034
C9–H25 1.064 1.091 0.865
C11–H26 1.062 1.080 0.654
C12–H27 1.091 1.079 -0.382
C13–H28 1.078 1.076 -0.047
C15–H29 1.055 1.083 1.059

COc1ccc(C2=C[C@@H]2c2ccc(C)cc2)cc1:

Energy above the relaxed shape: 0.707 eV

34
forces, positions
C 0.871 -1.613 -2.301 4.576 2.260 -2.427
O 2.321 1.457 -2.020 4.725 0.974 -1.827
C -3.860 -1.186 3.442 3.781 0.602 -1.052
C 0.551 0.847 -1.118 2.616 1.330 -0.693
C 1.657 -1.484 0.026 1.635 0.819 0.163
C 0.535 0.763 -0.736 1.818 -0.451 0.758
C 0.792 -0.482 -0.274 0.793 -0.930 1.649
C 0.118 0.037 -0.057 0.274 -1.870 2.380
C -0.716 -0.079 -0.689 -0.521 -0.609 2.264
C 1.092 -1.045 -0.257 -1.758 -0.528 1.410
C -0.442 1.678 1.663 -2.802 0.296 1.731
C 1.217 -2.268 -1.439 -3.939 0.439 0.963
C -0.015 1.180 0.529 -4.080 -0.361 -0.202
C -0.269 -2.338 1.912 -5.303 -0.228 -1.072
C 0.759 0.061 0.958 -3.028 -1.195 -0.544
C -1.017 0.252 -0.600 -1.871 -1.301 0.262
C -3.140 -0.494 2.001 3.025 -1.182 0.429
C 2.195 -0.211 -1.321 3.914 -0.655 -0.421
H -0.210 1.288 1.334 4.555 3.020 -1.719
H -0.702 -0.126 0.528 5.469 2.391 -3.079
H 0.138 0.266 0.204 3.681 2.242 -3.061
H -0.039 -0.685 0.393 2.469 2.330 -1.141
H -0.761 0.419 0.220 0.776 1.398 0.377
H -0.072 -0.312 0.152 0.311 -2.860 2.770
H -0.063 0.619 0.776 -0.537 0.059 3.089
H -0.034 -0.437 -0.679 -2.720 0.906 2.656
H -1.447 1.280 0.532 -4.702 1.066 1.261
H -0.398 1.839 -0.369 -5.607 0.753 -1.211
H 0.142 -0.298 -1.233 -5.137 -0.732 -1.984
H 0.571 0.472 -0.290 -6.157 -0.773 -0.592
H -0.063 -0.435 -0.622 -3.089 -1.773 -1.433
H 0.183 -0.096 -0.054 -1.081 -1.972 -0.029
H 0.357 0.918 -0.617 3.104 -2.184 0.912
H -0.248 0.213 0.005 4.818 -1.225 -0.654

Bond to hydrogen, length, relaxed length, force on H away from its neighbour:
C1–H19 1.039 1.092 1.856
C1–H20 1.113 1.085 -0.887
C1–H21 1.097 1.091 -0.235
C4–H22 1.106 1.078 -0.774
C5–H23 1.058 1.082 0.892
C8–H24 1.065 1.075 0.343
C9–H25 1.062 1.089 0.993
C11–H26 1.111 1.084 -0.808
C12–H27 1.032 1.084 2.002
C14–H28 1.036 1.089 1.907
C14–H29 1.055 1.090 1.230
C14–H30 1.121 1.091 -0.789
C15–H31 1.062 1.083 0.761
C16–H32 1.077 1.083 0.209
C17–H33 1.115 1.081 -1.067
C18–H34 1.094 1.080 -0.317

N#CC[C@@H]1COC(=O)[C@H]1c1ccc(Cl)cc1:

Energy above the relaxed shape: 0.853 eV

26
forces, positions
N -0.017 0.005 -0.022 3.262 -1.079 1.857
C 0.013 -0.006 0.017 2.722 -1.161 0.837
C -0.002 0.002 0.011 2.011 -1.211 -0.440
C -0.017 -0.027 0.015 1.421 0.143 -0.821
C 0.029 0.017 -0.011 2.435 1.261 -1.018
O -0.022 -0.017 0.024 1.679 2.472 -0.881
C 0.057 -0.023 -0.039 0.542 2.240 -0.173
O -0.049 0.032 0.018 -0.253 3.097 0.061
C 0.026 0.024 0.005 0.499 0.770 0.227
C -0.004 0.001 -0.012 -0.867 0.166 0.331
C 0.014 0.108 -0.124 -1.147 -0.745 1.346
C -0.812 -0.478 0.162 -2.391 -1.361 1.431
C -1.712 -0.824 0.106 -3.359 -1.055 0.487
Cl 3.318 1.593 -0.215 -5.226 -1.956 0.607
C -0.910 -0.357 -0.040 -3.104 -0.147 -0.534
C 0.115 -0.044 0.124 -1.858 0.459 -0.606
H 0.004 -0.006 -0.008 2.699 -1.561 -1.210
H 0.002 -0.004 -0.002 1.211 -1.948 -0.357
H -0.001 0.003 -0.005 0.853 0.010 -1.745
H -0.008 -0.004 0.001 2.897 1.270 -2.002
H -0.009 -0.003 0.001 3.211 1.239 -0.250
H -0.006 -0.005 -0.004 0.998 0.716 1.202
H -0.040 -0.025 0.010 -0.391 -0.971 2.088
H 0.037 0.018 0.000 -2.610 -2.064 2.222
H 0.041 0.023 -0.006 -3.878 0.085 -1.251
H -0.043 -0.006 -0.006 -1.669 1.183 -1.387

Bond to hydrogen, length, relaxed length, force on H away from its neighbour:
C3–H17 1.090 1.090 0.010
C3–H18 1.091 1.091 0.001
C4–H19 1.093 1.093 0.004
C5–H20 1.087 1.087 -0.004
C5–H21 1.092 1.092 -0.006
C9–H22 1.097 1.097 -0.006
C11–H23 1.083 1.083 -0.016
C12–H24 1.081 1.081 -0.019
C15–H25 1.080 1.080 -0.020
C16–H26 1.082 1.082 -0.007

CC#C[C@@H]1O[C@H]1C#N:

Energy above the relaxed shape: 0.190 eV

13
forces, positions
C -0.763 -1.586 -0.039 0.596 -0.072 2.980
C 0.360 0.240 0.622 0.193 -0.236 1.587
C -1.128 -0.495 -1.797 -0.103 -0.313 0.428
C 1.896 0.798 1.337 -0.573 -0.480 -0.967
O 0.143 -0.217 -0.334 0.392 -1.043 -1.858
C -0.910 0.781 -0.396 0.120 0.324 -1.997
C -1.124 0.076 -2.372 -0.661 0.771 -3.157
N 1.404 -0.586 2.449 -1.261 1.067 -4.133
H 0.072 1.035 0.357 0.629 0.951 3.239
H 0.441 0.426 -0.246 -0.141 -0.599 3.620
H 0.170 0.045 0.009 1.559 -0.538 3.153
H -0.823 -0.255 0.116 -1.567 -0.775 -1.175
H 0.261 -0.259 0.294 0.872 1.053 -1.733

Bond to hydrogen, length, relaxed length, force on H away from its neighbour:
C1–H9 1.056 1.089 1.093
C1–H10 1.109 1.088 -0.637
C1–H11 1.084 1.088 0.133
C4–H12 1.058 1.082 0.822
C6–H13 1.080 1.081 0.079